Enthalpies of homolysis, calculated (isolated molecules, 298.15 K, ±2 kJ/mol)

**CSC1CCN(S(C)(=O)=O)C1**

{"bond": "C-S", "radicals_formed": "[CH3] (methyl radical) + CS(=O)(=O)N1CCC([S])C1", "enthalpy_of_homolysis_kj_per_mol": 313.1}
{"bond": "C-S", "radicals_formed": "C[S] + CS(=O)(=O)N1C[CH]CC1", "enthalpy_of_homolysis_kj_per_mol": 301.7}
{"bond": "N-S", "radicals_formed": "CSC1CC[N]C1 + C[S](=O)=O", "enthalpy_of_homolysis_kj_per_mol": 295.2}
{"bond": "C-S", "radicals_formed": "CSC1CCN([S](=O)=O)C1 + [CH3] (methyl radical)", "enthalpy_of_homolysis_kj_per_mol": 305.5}
{"bond": "C-H", "radicals_formed": "[CH2]SC1CCN(S(C)(=O)=O)C1 + [H] (hydrogen atom)", "enthalpy_of_homolysis_kj_per_mol": 392.0}
{"bond": "C-H", "radicals_formed": "CS[C]1CCN(S(C)(=O)=O)C1 + [H] (hydrogen atom)", "enthalpy_of_homolysis_kj_per_mol": 389.4}
{"bond": "C-H", "radicals_formed": "CSC1[CH]CN(S(C)(=O)=O)C1 + [H] (hydrogen atom)", "enthalpy_of_homolysis_kj_per_mol": 411.3}
{"bond": "C-H", "radicals_formed": "CSC1C[CH]N(S(C)(=O)=O)C1 + [H] (hydrogen atom)", "enthalpy_of_homolysis_kj_per_mol": 392.5}
{"bond": "C-H", "radicals_formed": "[CH2]S(=O)(=O)N1CCC(SC)C1 + [H] (hydrogen atom)", "enthalpy_of_homolysis_kj_per_mol": 431.8}
{"bond": "C-H", "radicals_formed": "CSC1[CH]N(S(C)(=O)=O)CC1 + [H] (hydrogen atom)", "enthalpy_of_homolysis_kj_per_mol": 380.5}

**CSC1CCN(SC)C1**

{"bond": "C-S", "radicals_formed": "[CH3] (methyl radical) + CSN1CCC([S])C1", "enthalpy_of_homolysis_kj_per_mol": 310.6}
{"bond": "C-S", "radicals_formed": "C[S] + CSN1C[CH]CC1", "enthalpy_of_homolysis_kj_per_mol": 295.8}
{"bond": "N-S", "radicals_formed": "CSC1CC[N]C1 + C[S]", "enthalpy_of_homolysis_kj_per_mol": 247.2}
{"bond": "C-S", "radicals_formed": "CSC1CCN([S])C1 + [CH3] (methyl radical)", "enthalpy_of_homolysis_kj_per_mol": 236.1}
{"bond": "C-H", "radicals_formed": "[CH2]SC1CCN(SC)C1 + [H] (hydrogen atom)", "enthalpy_of_homolysis_kj_per_mol": 391.8}
{"bond": "C-H", "radicals_formed": "CS[C]1CCN(SC)C1 + [H] (hydrogen atom)", "enthalpy_of_homolysis_kj_per_mol": 382.4}
{"bond": "C-H", "radicals_formed": "CSC1[CH]CN(SC)C1 + [H] (hydrogen atom)", "enthalpy_of_homolysis_kj_per_mol": 408.3}
{"bond": "C-H", "radicals_formed": "CSC1C[CH]N(SC)C1 + [H] (hydrogen atom)", "enthalpy_of_homolysis_kj_per_mol": 380.8}
{"bond": "C-H", "radicals_formed": "[CH2]SN1CCC(SC)C1 + [H] (hydrogen atom)", "enthalpy_of_homolysis_kj_per_mol": 397.3}
{"bond": "C-H", "radicals_formed": "CSC1[CH]N(SC)CC1 + [H] (hydrogen atom)", "enthalpy_of_homolysis_kj_per_mol": 376.4}

**CSN1CCC(C(C)(C)C)C1**

{"bond": "C-S", "radicals_formed": "[CH3] (methyl radical) + CC(C)(C)C1CCN([S])C1", "enthalpy_of_homolysis_kj_per_mol": 233.6}
{"bond": "N-S", "radicals_formed": "C[S] + CC(C)(C)C1CC[N]C1", "enthalpy_of_homolysis_kj_per_mol": 247.4}
{"bond": "C-C", "radicals_formed": "CSN1C[CH]CC1 + C[C](C)C (tert-butyl radical)", "enthalpy_of_homolysis_kj_per_mol": 348.3}
{"bond": "C-C", "radicals_formed": "CSN1CCC([C](C)C)C1 + [CH3] (methyl radical)", "enthalpy_of_homolysis_kj_per_mol": 363.5}
{"bond": "C-H", "radicals_formed": "[CH2]SN1CCC(C(C)(C)C)C1 + [H] (hydrogen atom)", "enthalpy_of_homolysis_kj_per_mol": 395.4}
{"bond": "C-H", "radicals_formed": "CSN1[CH]CC(C(C)(C)C)C1 + [H] (hydrogen atom)", "enthalpy_of_homolysis_kj_per_mol": 380.1}
{"bond": "C-H", "radicals_formed": "CSN1C[CH]C(C(C)(C)C)C1 + [H] (hydrogen atom)", "enthalpy_of_homolysis_kj_per_mol": 410.5}
{"bond": "C-H", "radicals_formed": "CSN1CC[C](C(C)(C)C)C1 + [H] (hydrogen atom)", "enthalpy_of_homolysis_kj_per_mol": 399.4}
{"bond": "C-H", "radicals_formed": "[CH2]C(C)(C)C1CCN(SC)C1 + [H] (hydrogen atom)", "enthalpy_of_homolysis_kj_per_mol": 427.5}
{"bond": "C-H", "radicals_formed": "CSN1[CH]C(C(C)(C)C)CC1 + [H] (hydrogen atom)", "enthalpy_of_homolysis_kj_per_mol": 380.8}

**CSN1CCC(C(F)(F)F)C1**

{"bond": "C-S", "radicals_formed": "[CH3] (methyl radical) + FC(F)(F)C1CCN([S])C1", "enthalpy_of_homolysis_kj_per_mol": 242.0}
{"bond": "N-S", "radicals_formed": "C[S] + FC(F)(F)C1CC[N]C1", "enthalpy_of_homolysis_kj_per_mol": 249.2}
{"bond": "C-C", "radicals_formed": "CSN1C[CH]CC1 + F[C](F)F", "enthalpy_of_homolysis_kj_per_mol": 414.4}
{"bond": "C-F", "radicals_formed": "CSN1CCC([C](F)F)C1 + [F] (fluorine atom)", "enthalpy_of_homolysis_kj_per_mol": 535.7}
{"bond": "C-H", "radicals_formed": "[CH2]SN1CCC(C(F)(F)F)C1 + [H] (hydrogen atom)", "enthalpy_of_homolysis_kj_per_mol": 394.7}
{"bond": "C-H", "radicals_formed": "CSN1[CH]CC(C(F)(F)F)C1 + [H] (hydrogen atom)", "enthalpy_of_homolysis_kj_per_mol": 384.2}
{"bond": "C-H", "radicals_formed": "CSN1C[CH]C(C(F)(F)F)C1 + [H] (hydrogen atom)", "enthalpy_of_homolysis_kj_per_mol": 414.2}
{"bond": "C-H", "radicals_formed": "CSN1CC[C](C(F)(F)F)C1 + [H] (hydrogen atom)", "enthalpy_of_homolysis_kj_per_mol": 415.2}
{"bond": "C-H", "radicals_formed": "CSN1[CH]C(C(F)(F)F)CC1 + [H] (hydrogen atom)", "enthalpy_of_homolysis_kj_per_mol": 378.1}

**CSN1CCC(C(N)=O)C1**

{"bond": "C-S", "radicals_formed": "[CH3] (methyl radical) + NC(=O)C1CCN([S])C1", "enthalpy_of_homolysis_kj_per_mol": 243.1}
{"bond": "N-S", "radicals_formed": "C[S] + NC(=O)C1CC[N]C1", "enthalpy_of_homolysis_kj_per_mol": 251.8}
{"bond": "C-C", "radicals_formed": "CSN1C[CH]CC1 + N[C]=O", "enthalpy_of_homolysis_kj_per_mol": 361.1}
{"bond": "C-N", "radicals_formed": "CSN1CCC([C]=O)C1 + [NH2] (amino radical)", "enthalpy_of_homolysis_kj_per_mol": 421.2}
{"bond": "C-H", "radicals_formed": "[CH2]SN1CCC(C(N)=O)C1 + [H] (hydrogen atom)", "enthalpy_of_homolysis_kj_per_mol": 394.8}
{"bond": "C-H", "radicals_formed": "CSN1[CH]CC(C(N)=O)C1 + [H] (hydrogen atom)", "enthalpy_of_homolysis_kj_per_mol": 383.7}
{"bond": "C-H", "radicals_formed": "CSN1C[CH]C(C(N)=O)C1 + [H] (hydrogen atom)", "enthalpy_of_homolysis_kj_per_mol": 407.9}
{"bond": "C-H", "radicals_formed": "CSN1CC[C](C(N)=O)C1 + [H] (hydrogen atom)", "enthalpy_of_homolysis_kj_per_mol": 386.3}
{"bond": "N-H", "radicals_formed": "CSN1CCC(C([NH])=O)C1 + [H] (hydrogen atom)", "enthalpy_of_homolysis_kj_per_mol": 479.7}
{"bond": "C-H", "radicals_formed": "CSN1[CH]C(C(N)=O)CC1 + [H] (hydrogen atom)", "enthalpy_of_homolysis_kj_per_mol": 381.8}

**CSN1CCC(C)C1**

{"bond": "C-S", "radicals_formed": "[CH3] (methyl radical) + CC1CCN([S])C1", "enthalpy_of_homolysis_kj_per_mol": 231.9}
{"bond": "N-S", "radicals_formed": "C[S] + CC1CC[N]C1", "enthalpy_of_homolysis_kj_per_mol": 245.4}
{"bond": "C-C", "radicals_formed": "CSN1C[CH]CC1 + [CH3] (methyl radical)", "enthalpy_of_homolysis_kj_per_mol": 365.2}
{"bond": "C-H", "radicals_formed": "[CH2]SN1CCC(C)C1 + [H] (hydrogen atom)", "enthalpy_of_homolysis_kj_per_mol": 396.6}
{"bond": "C-H", "radicals_formed": "CSN1[CH]CC(C)C1 + [H] (hydrogen atom)", "enthalpy_of_homolysis_kj_per_mol": 378.7}
{"bond": "C-H", "radicals_formed": "CSN1C[CH]C(C)C1 + [H] (hydrogen atom)", "enthalpy_of_homolysis_kj_per_mol": 408.2}
{"bond": "C-H", "radicals_formed": "CSN1CC[C](C)C1 + [H] (hydrogen atom)", "enthalpy_of_homolysis_kj_per_mol": 400.7}
{"bond": "C-H", "radicals_formed": "[CH2]C1CCN(SC)C1 + [H] (hydrogen atom)", "enthalpy_of_homolysis_kj_per_mol": 424.5}
{"bond": "C-H", "radicals_formed": "CSN1[CH]C(C)CC1 + [H] (hydrogen atom)", "enthalpy_of_homolysis_kj_per_mol": 382.1}